Calculated interaction energies (isolated molecules, molecules kept rigid in the shapes that they have in contact, zero with the same shapes far apart, ±0.4 kJ/mol):

CP(C)C1C=C1 and tetrahydrofuran (C1CCOC1), P···H

| distance (Å) | interaction energy (kJ/mol) |
| --- | --- |
| 2.60 | -9.0 |
| 2.80 | -19.6 |
| 3.00 | -22.1 |
| 3.20 | -20.8 |
| 3.40 | -18.1 |
| 3.70 | -13.8 |
| 4.00 | -10.2 |
| 4.50 | -6.1 |
| 5.00 | -3.7 |
| 6.00 | -1.6 |
| 7.00 | -0.8 |
| 9.00 | -0.3 |

C[C@@H](Cl)CCl and 2-pyridone (O=c1cccc[nH]1), Cl···H

| distance (Å) | interaction energy (kJ/mol) |
| --- | --- |
| 1.98 | -18.6 |
| 2.18 | -35.2 |
| 2.38 | -38.9 |
| 2.58 | -36.9 |
| 2.78 | -32.8 |
| 3.08 | -26.0 |
| 3.38 | -20.1 |
| 3.88 | -13.1 |
| 4.38 | -8.8 |
| 5.38 | -4.4 |
| 6.38 | -2.5 |
| 8.38 | -1.1 |

CBCC(N)=O and ethane (CC), B···C

| distance (Å) | interaction energy (kJ/mol) |
| --- | --- |
| 2.97 | -4.8 |
| 3.17 | -9.1 |
| 3.37 | -10.0 |
| 3.57 | -9.5 |
| 3.77 | -8.3 |
| 4.07 | -6.3 |
| 4.37 | -4.6 |
| 4.87 | -2.7 |
| 5.37 | -1.5 |
| 6.37 | -0.6 |
| 7.37 | -0.3 |
| 9.37 | -0.1 |

C/C=C/OCF and tetrahydrofuran (C1CCOC1), C···O

| distance (Å) | interaction energy (kJ/mol) |
| --- | --- |
| 2.77 | -10.4 |
| 2.97 | -20.2 |
| 3.17 | -22.4 |
| 3.37 | -21.2 |
| 3.57 | -18.7 |
| 3.87 | -14.5 |
| 4.17 | -10.9 |
| 4.67 | -6.8 |
| 5.17 | -4.2 |
| 6.17 | -1.9 |
| 7.17 | -1.0 |
| 9.17 | -0.4 |

O=C[C@@H]([SiH3])CBr and bromomethane (CBr), Si···Br

| distance (Å) | interaction energy (kJ/mol) |
| --- | --- |
| 3.44 | -10.6 |
| 3.64 | -18.4 |
| 3.84 | -20.2 |
| 4.04 | -19.2 |
| 4.24 | -17.0 |
| 4.54 | -13.2 |
| 4.84 | -9.9 |
| 5.34 | -6.0 |
| 5.84 | -3.6 |
| 6.84 | -1.4 |
| 7.84 | -0.6 |
| 9.84 | -0.1 |

[C-]#[N+]CN and fluoroform (FC(F)F), C···C

| distance (Å) | interaction energy (kJ/mol) |
| --- | --- |
| 2.88 | -11.1 |
| 3.08 | -17.3 |
| 3.28 | -18.8 |
| 3.48 | -17.9 |
| 3.68 | -16.1 |
| 3.98 | -13.0 |
| 4.28 | -10.2 |
| 4.78 | -6.6 |
| 5.28 | -4.3 |
| 6.28 | -2.0 |
| 7.28 | -1.0 |
| 9.28 | -0.3 |